**Calculated reaction enthalpies from bond strengths (gas phase, 298.15 K, bond dissociation enthalpies in kJ/mol, ±2 kJ/mol)**

COCNS(=O)(=O)CC1CC1 + water, O → O=S(=O)(O)CC1CC1 + COCN
Broken: S-N in COCNS(=O)(=O)CC1CC1 316, O-H in water, O 496
Formed: S-O in O=S(=O)(O)CC1CC1 377, N-H in COCN 428
ΔH = 812 - 805 = 7 kJ/mol